## Calculated reaction thermochemistry (gas phase, 298.15 K, machine-learned potential, ±0.9 kcal/mol)

reaction: type | heat of reaction (kcal/mol) | Gibbs energy of reaction (kcal/mol)
- O=[N+]([O-])c1ccc(C2=CC2c2ccco2)cc1 + Cl ⇌ O=[N+]([O-])c1ccc(C2C(Cl)C2c2ccco2)cc1: addition of hydrogen chloride to the C=C bond | -31.9 | -20.5
- O=[N+]([O-])c1ccc(C2=CC2c2ccco2)cc1 + ClCl ⇌ O=[N+]([O-])c1ccc(C2=CC2c2ccco2)cc1Cl + Cl: chlorination of the aromatic ring | -21.6 | -20.9